Conformers of CC(=O)/C=N/C(=O)CC1CC1 (computed, gas phase, atoms numbered as in the SMILES, hydrogens last, machine-learned potential, ±0.004 eV)

| conformer | shape | energy above the lowest (eV) |
| --- | --- | --- |
| 1 | C1-C2-C4-N5 1°; C4-N5-C6-O7 66°; N5-C6-C8-C9 57°; C6-C8-C9-C10 73° | 0.000 |
| 2 | C1-C2-C4-N5 -3°; C4-N5-C6-O7 -59°; N5-C6-C8-C9 -170°; C6-C8-C9-C10 86° | 0.007 |
| 3 | C1-C2-C4-N5 0°; C4-N5-C6-O7 -58°; N5-C6-C8-C9 177°; C6-C8-C9-C10 -156° | 0.014 |
| 4 | C1-C2-C4-N5 4°; C4-N5-C6-O7 62°; N5-C6-C8-C9 -69°; C6-C8-C9-C10 -147° | 0.024 |